Enthalpies of isomers (calculated, isolated molecules, 298.15 K):

C10H18O2 (±0.01 eV):

isomer	ΔH relative to the lowest isomer listed (eV)
CC#C[C@@H](O)[C@H](O)CC(C)(C)C	0.000
CC#C[C@@H](O)[C@@H](O)CC(C)(C)C	0.011

C8H12F3NO (±0.02 eV):

isomer	ΔH relative to the lowest isomer listed (eV)
NC(=O)[C@@H]1CCCC[C@H]1C(F)(F)F	0.000
CC(C)(C)[C@@](O)(C#N)CC(F)(F)F	1.219
C=C[C@@H]1CCN[C@H](OC(F)(F)F)C1	1.636
FC(F)(F)N1CCO[C@@H](C2CC2)C1	2.296
C=C[C@@H](N)C[C@@H](C=C)OC(F)(F)F	2.361
NC[C@@H]1C[C@H]2CC[C@@]12OC(F)(F)F	2.641

C5H10BrNO2S (±0.009 eV):

isomer	ΔH relative to the lowest isomer listed (eV)
CO/C(C[S@@](C)=O)=N/CBr	0.000
CO/C(C[S@@](C)=O)=N\CBr	0.167

C10H16N4O3S2 (±0.013 eV):

isomer	ΔH relative to the lowest isomer listed (eV)
O=S(=O)(N[C@@H]1N[C@@H]2CC[C@@H]2C[C@H]1NO)c1nccs1	0.000
O=S(=O)(N[C@@H]1N[C@@H]2CC[C@@H]2C[C@@H]1NO)c1nccs1	0.098
O=S(=O)(N[C@@H]1N[C@@H]2CC[C@H]2C[C@H]1NO)c1nccs1	0.322
O=S(=O)(N[C@@H]1N[C@@H]2CC[C@H]2C[C@@H]1NO)c1nccs1	0.425